## Computed tautomers (gas phase, 298.15 K, ±0.03 eV)

tautomer A: tautomer B, ΔH (A to B) (eV), ΔG (A to B) (eV)
N#CC1Cc2c[nH]cc2CC1C(=O)O: N#CC1Cc2c[nH]cc2CC1=C(O)O, 1.035, 1.022